Geometry, computed (isolated molecules, Å, at the energy minimum)

12
C2H6N2OS
N 0.245 0.014 0.596
H -2.836 0.618 0.103
C 1.534 -0.111 -0.053
O 1.634 -1.231 -0.884
H -1.998 0.414 1.584
H 1.057 -1.050 -1.636
H 0.109 -0.513 1.443
H 2.281 -0.224 0.727
H 1.705 0.810 -0.606
S -0.844 0.676 -1.744
C -0.865 0.316 -0.120
N -2.024 0.281 0.588
SMILES: NC(=S)NCO

19
C7H8N2OS
H -1.794 0.765 3.513
O 0.220 0.556 -1.312
C -0.398 1.765 0.590
C -0.343 0.528 -0.042
N 2.336 -0.941 -1.467
N 0.118 -0.676 -1.982
H 3.225 -1.372 -1.633
H -0.968 2.803 2.369
C -1.384 0.700 2.516
H -1.677 -1.419 2.355
C -0.920 1.844 1.873
S 1.380 -2.459 -3.432
C -0.796 -0.625 0.577
H -0.040 2.642 0.071
H -0.477 -0.581 -2.793
H 2.261 -0.133 -0.874
C -1.319 -0.525 1.865
C 1.320 -1.298 -2.259
H -0.744 -1.574 0.067
SMILES: NC(=S)NOc1ccccc1

20
C7H9N3S
S -1.905 1.386 -3.938
N -0.257 0.870 -1.945
H 0.355 1.442 -2.502
H 1.299 -1.953 3.257
H -3.338 0.059 -2.025
N -2.386 0.037 -1.712
C 0.194 0.379 -0.692
C 0.667 -1.459 0.798
H 0.684 -2.524 0.989
H -2.191 -0.167 -0.747
C -1.503 0.738 -2.459
C 0.218 -0.989 -0.427
C 0.647 1.265 0.282
H 1.479 1.493 2.242
H -0.113 -1.682 -1.188
C 1.120 0.794 1.498
C 1.128 -0.574 1.776
H 1.629 -0.393 3.735
H 0.625 2.328 0.084
N 1.647 -1.052 2.976
SMILES: NC(=S)Nc1ccc(N)cc1

16
C3H7N3O2S
C -1.011 -0.058 2.068
C 0.154 0.392 -2.028
H 2.161 0.228 -1.942
N -0.216 0.177 -0.627
N -0.158 -0.901 1.419
H -0.847 0.815 -0.157
H 0.232 -1.670 1.937
H 1.628 1.769 -1.767
H -0.580 1.088 -2.427
N 1.476 0.901 -2.261
O -1.557 0.917 1.599
C 0.273 -0.827 0.092
H 0.057 -0.562 -2.542
H -1.778 0.170 3.745
S 1.338 -1.980 -0.448
O -1.172 -0.460 3.339
SMILES: NCNC(=S)NC(=O)O

19
C4H9N3O2S
C 1.742 -1.861 -0.029
O 2.426 -0.920 0.268
O 2.235 -3.071 -0.345
N -0.736 1.510 -0.876
H -0.826 2.049 -1.719
N -0.332 -0.559 0.004
H -2.326 1.293 0.475
H -0.106 -2.442 0.827
S 0.081 -0.292 -2.625
C 0.228 -1.877 -0.044
H 3.196 -2.998 -0.289
H 0.178 2.494 1.375
C -0.339 0.224 -1.101
H -0.108 -2.392 -0.940
H -1.833 2.945 0.070
N -0.612 1.869 1.473
C -1.464 1.941 0.292
H -0.277 -0.052 0.883
H -1.128 2.139 2.300
SMILES: NCNC(=S)NCC(=O)O

15
C3H7N3OS
H 2.705 -0.648 2.307
H -2.096 1.364 -1.665
H -3.042 -0.720 -0.692
S 0.091 2.592 -0.750
C 1.425 0.187 0.718
H 1.740 1.214 0.825
N 0.122 0.074 0.188
H 1.365 -1.761 1.727
H -2.065 -1.002 -1.988
C -0.485 1.053 -0.513
H -0.326 -0.830 0.158
N -2.098 -0.643 -1.043
N -1.704 0.702 -1.016
O 2.402 -0.706 0.192
C 1.965 -0.876 1.551
SMILES: NNC(=S)N[C@H]1CO1